Calculated positions (Å) and forces (meV/Å, ±9), a distorted molecule. Atoms in the order of the SMILES, hydrogens last

C#CCC[C@@](N)(C#N)C#CC:

Energy above the relaxed shape: 6175 meV

Positions:
C1 2.865 -0.206 3.244
C2 1.954 0.238 2.395
C3 0.816 0.507 1.653
C4 -0.024 -0.704 0.838
C5 -1.137 -0.557 -0.053
N6 -1.770 -2.075 -0.200
C7 -1.978 0.467 0.618
N8 -2.991 1.048 1.183
C9 -0.400 0.222 -1.186
C10 -0.167 0.746 -2.229
C11 0.341 1.357 -3.384
H12 3.647 -0.517 3.762
H13 1.401 1.004 0.710
H14 0.144 1.183 1.869
H15 -0.251 -1.244 1.809
H16 0.612 -1.548 0.416
H17 -2.264 -2.215 0.490
H18 -2.362 -1.688 -1.014
H19 1.244 0.850 -3.725
H20 0.600 2.419 -3.247
H21 -0.292 1.200 -4.138

Forces:
C1 -8479 3762 -7158
C2 6238 -4097 7396
C3 2553 -2045 -8731
C4 4809 -3708 6217
C5 827 1490 -135
N6 6626 6766 -12202
C7 -9118 3345 3518
N8 7815 -4074 -4112
C9 -3429 -3057 1820
C10 479 277 113
C11 3383 1253 891
H12 3049 -1025 1913
H13 -1516 -428 1527
H14 -3181 3451 2115
H15 -956 196 -993
H16 8 1659 148
H17 -6615 -1316 9117
H18 352 -2073 1472
H19 248 24 280
H20 -365 -407 -111
H21 -2725 5 -3085

Bond to hydrogen, length, relaxed length, force on H away from its neighbour:
C1–H12 0.988 1.062 3738
C3–H13 1.216 1.091 -2089
C3–H14 0.977 1.091 5042
C4–H15 1.134 1.091 -752
C4–H16 1.138 1.088 -1281
N6–H17 0.860 1.012 11328
N6–H18 1.078 1.012 -2048
C11–H19 1.090 1.088 107
C11–H20 1.102 1.088 -492
C11–H21 0.997 1.089 4063